Calculated proton affinities (gas phase, 298.15 K, machine-learned potential, ±0.6 kcal/mol):

CC(=O)Nc1cc(F)ccc1C(N)=O

ion formed: atom; proton affinity (kcal/mol)
CC(=O)Nc1cc(F)ccc1C(N)=[OH+]: O; 218.2
CC(=[OH+])Nc1cc(F)ccc1C(N)=O: O; 216.3

CC(=O)Nc1ccc(Br)c(CN)c1

CC(=O)Nc1ccc(Br)c(C[NH3+])c1: N; 225.7
CC(=[OH+])Nc1ccc(Br)c(CN)c1: O; 213.0

CC(=O)Nc1ccc(Br)cc1OC(C)=O

CC(=O)Oc1cc(Br)ccc1NC(C)=[OH+]: O; 215.4
CC(=O)Nc1ccc(Br)cc1OC(C)=[OH+]: O; 205.8

CC(=O)Nc1ccc(C(C)=O)c(C(C)=O)c1

CC(=O)Nc1ccc(C(C)=[OH+])c(C(C)=O)c1: O; 224.9
CC(=O)c1ccc(NC(C)=[OH+])cc1C(C)=O: O; 207.3

CC(=O)Nc1ccc(C)cc1Cl

CC(=[OH+])Nc1ccc(C)cc1Cl: O; 213.4

CC(=O)Nc1ccc(C2CC2)c(F)c1

CC(=[OH+])Nc1ccc(C2CC2)c(F)c1: O; 212.1

CC(=O)Nc1ccc(CN)c(C#N)c1

CC(=O)Nc1ccc(C[NH3+])c(C#N)c1: N; 222.4
CC(=[OH+])Nc1ccc(CN)c(C#N)c1: O; 207.5
CC(=O)Nc1ccc(CN)c(C#[NH+])c1: N; 200.0

CC(=O)Nc1ccc(N(C)C)cc1NC(C)=O

CC(=O)Nc1ccc([NH+](C)C)cc1NC(C)=O: N; 229.5
CC(=O)Nc1ccc(N(C)C)cc1NC(C)=[OH+]: O; 229.2
CC(=O)Nc1cc(N(C)C)ccc1NC(C)=[OH+]: O; 228.6